## Computed conformers (isolated molecules, atoms numbered as in the SMILES, hydrogens last, from a machine-learned potential, ±0.4 kJ/mol)

### O/N=C(\B(O)O)c1cccnc1

conformer: shape | ΔE (kJ/mol)
1: H13-O1-N2-C3 -178°; N2-C3-B4-O5 -1°; C3-B4-O5-H14 1°; C3-B4-O6-H15 179°; N2-C3-C7-C8 -139°; hydrogen bond O5-H···O1 1.86 Å | 0.00
2: H13-O1-N2-C3 -3°; N2-C3-B4-O5 15°; C3-B4-O5-H14 -177°; C3-B4-O6-H15 -1°; N2-C3-C7-C8 38°; hydrogen bond O1-H···O5 1.81 Å | 19.54
3: H13-O1-N2-C3 1°; N2-C3-B4-O5 175°; C3-B4-O5-H14 -178°; C3-B4-O6-H15 178°; N2-C3-C7-C8 140°; hydrogen bond O1-H···O6 1.79 Å | 39.89

### O/N=C(\Br)[C@@H]1CCCS1

1: H10-O1-N2-C3 179°; N2-C3-C5-C6 -124° | 0.00
2: H10-O1-N2-C3 180°; N2-C3-C5-C6 4° | 1.69
3: H10-O1-N2-C3 179°; N2-C3-C5-C6 -128° | 2.67
4: H10-O1-N2-C3 0°; N2-C3-C5-C6 -122° | 4.46
5: H10-O1-N2-C3 1°; N2-C3-C5-C6 -126° | 7.54

### O/N=C(/Br)NNc1cccc(F)c1

1: H14-O1-N2-C3 -179°; N2-C3-N5-N6 147°; C3-N5-N6-C7 -52°; N5-N6-C7-C8 -25° | 0.00
2: H14-O1-N2-C3 177°; N2-C3-N5-N6 -152°; C3-N5-N6-C7 90°; N5-N6-C7-C8 161° | 2.59
3: H14-O1-N2-C3 -178°; N2-C3-N5-N6 156°; C3-N5-N6-C7 132°; N5-N6-C7-C8 160° | 7.49

### O/N=C(\Br)NNc1cccc(F)c1

1: H14-O1-N2-C3 176°; N2-C3-N5-N6 -11°; C3-N5-N6-C7 91°; N5-N6-C7-C8 -160° | 0.00
2: H14-O1-N2-C3 -178°; N2-C3-N5-N6 -134°; C3-N5-N6-C7 47°; N5-N6-C7-C8 -154° | 4.68
3: H14-O1-N2-C3 179°; N2-C3-N5-N6 128°; C3-N5-N6-C7 143°; N5-N6-C7-C8 -26° | 11.87

### O/N=C(/C(F)F)[C@@H]1CC[C@@H]2CCSC[C@@H]21

1: H16-O1-N2-C3 179°; N2-C3-C4-F5 -123°; N2-C3-C7-C8 -168°; C9 on C10 axial; C7 on C15 equatorial | 0.00
2: H16-O1-N2-C3 -180°; N2-C3-C4-F5 123°; N2-C3-C7-C8 41°; C9 on C10 axial; C7 on C15 equatorial | 6.45
3: H16-O1-N2-C3 180°; N2-C3-C4-F5 -120°; N2-C3-C7-C8 43° | 14.96
4: H16-O1-N2-C3 177°; N2-C3-C4-F5 -13°; N2-C3-C7-C8 -156° | 16.25

### O/N=C(/C(F)F)[C@@H]1CC[C@@H]2CCSC[C@H]21

1: H16-O1-N2-C3 180°; N2-C3-C4-F5 122°; N2-C3-C7-C8 56°; C9 on C10 equatorial; C7 on C15 equatorial | 0.00
2: H16-O1-N2-C3 -179°; N2-C3-C4-F5 128°; N2-C3-C7-C8 -89°; C9 on C10 equatorial; C7 on C15 equatorial | 2.15
3: H16-O1-N2-C3 178°; N2-C3-C4-F5 -137°; N2-C3-C7-C8 -148°; C9 on C10 equatorial; C7 on C15 equatorial | 3.46
4: H16-O1-N2-C3 179°; N2-C3-C4-F5 5°; N2-C3-C7-C8 55°; C9 on C10 equatorial; C7 on C15 equatorial | 15.58
5: H16-O1-N2-C3 179°; N2-C3-C4-F5 -25°; N2-C3-C7-C8 -143°; C9 on C10 equatorial; C7 on C15 equatorial | 18.55